## Conformers, calculated (isolated molecules, atoms numbered as in the SMILES, hydrogens last, ±0.1 kcal/mol)

### Cc1nc(NC(=O)N(O/C=N/O)c2nnnn2C(=O)P(C)C)co1

conformer	shape	ΔE (kcal/mol)
1	N3-C4-N5-C6 175°; C4-N5-C6-O7 6°; N5-C6-N8-O9 29°; C6-N8-O9-C10 70°; N8-O9-C10-N11 -11°	0.00
2	N3-C4-N5-C6 -175°; C4-N5-C6-O7 -7°; N5-C6-N8-O9 -33°; C6-N8-O9-C10 -68°; N8-O9-C10-N11 10°	1.37
3	N3-C4-N5-C6 179°; C4-N5-C6-O7 0°; N5-C6-N8-O9 175°; C6-N8-O9-C10 -80°; N8-O9-C10-N11 -8°; hydrogen bond N5-H···N14 1.90 Å	1.61
4	N3-C4-N5-C6 179°; C4-N5-C6-O7 -1°; N5-C6-N8-O9 155°; C6-N8-O9-C10 82°; N8-O9-C10-N11 -170°; hydrogen bond N5-H···N14 1.94 Å	2.90
5	N3-C4-N5-C6 178°; C4-N5-C6-O7 1°; N5-C6-N8-O9 170°; C6-N8-O9-C10 85°; N8-O9-C10-N11 2°; hydrogen bond N5-H···N14 1.91 Å	2.98

### Cc1nc(NC(=O)N(O/C=N\O)c2nnnn2C(=O)P(C)C)co1

conformer	shape	ΔE (kcal/mol)
1	N3-C4-N5-C6 179°; C4-N5-C6-O7 2°; N5-C6-N8-O9 -155°; C6-N8-O9-C10 -85°; N8-O9-C10-N11 -174°; hydrogen bond N5-H···N14 1.94 Å	0.00
2	N3-C4-N5-C6 -180°; C4-N5-C6-O7 3°; N5-C6-N8-O9 -154°; C6-N8-O9-C10 -83°; N8-O9-C10-N11 178°; hydrogen bond N5-H···N14 1.94 Å	1.95
3	N3-C4-N5-C6 177°; C4-N5-C6-O7 0°; N5-C6-N8-O9 22°; C6-N8-O9-C10 -121°; N8-O9-C10-N11 -37°	4.14
4	N3-C4-N5-C6 -178°; C4-N5-C6-O7 -2°; N5-C6-N8-O9 178°; C6-N8-O9-C10 68°; N8-O9-C10-N11 30°; hydrogen bond N5-H···N14 1.90 Å	4.63
5	N3-C4-N5-C6 -180°; C4-N5-C6-O7 0°; N5-C6-N8-O9 -177°; C6-N8-O9-C10 64°; N8-O9-C10-N11 28°; hydrogen bond N5-H···N14 1.93 Å	6.67